Conformers (computed, gas phase, atoms numbered as in the SMILES, hydrogens last, ±0.1 kcal/mol):

**C#Cc1cccc2c1N[C@@H](NS(=O)(=O)c1cc(OC)n[nH]1)CC2**

| conformer | shape | relative energy (kcal/mol) |
| --- | --- | --- |
| 1 | N9-C10-N11-S12 -93°; C10-N11-S12-O13 176°; N11-S12-C15-C16 72°; C16-C17-O18-C19 180° | 0.00 |
| 2 | N9-C10-N11-S12 -98°; C10-N11-S12-O13 169°; N11-S12-C15-C16 67°; C16-C17-O18-C19 176° | 0.17 |
| 3 | N9-C10-N11-S12 -94°; C10-N11-S12-O13 179°; N11-S12-C15-C16 -83°; C16-C17-O18-C19 -175° | 1.17 |
| 4 | N9-C10-N11-S12 -74°; C10-N11-S12-O13 160°; N11-S12-C15-C16 92°; C16-C17-O18-C19 178° | 2.30 |
| 5 | N9-C10-N11-S12 -151°; C10-N11-S12-O13 -32°; N11-S12-C15-C16 57°; C16-C17-O18-C19 -180° | 3.69 |

**C=CC[C@@H](C)OC(=O)Cc1ccc(Cl)cc1**

| conformer | shape | relative energy (kcal/mol) |
| --- | --- | --- |
| 1 | C1-C2-C3-C4 117°; C2-C3-C4-C5 177°; C3-C4-O6-C7 97°; C4-O6-C7-O8 6°; O6-C7-C9-C10 76° | 0.00 |
| 2 | C1-C2-C3-C4 118°; C2-C3-C4-C5 -179°; C3-C4-O6-C7 99°; C4-O6-C7-O8 5°; O6-C7-C9-C10 91° | 0.04 |
| 3 | C1-C2-C3-C4 -118°; C2-C3-C4-C5 179°; C3-C4-O6-C7 148°; C4-O6-C7-O8 6°; O6-C7-C9-C10 65° | 0.67 |
| 4 | C1-C2-C3-C4 -119°; C2-C3-C4-C5 69°; C3-C4-O6-C7 83°; C4-O6-C7-O8 -2°; O6-C7-C9-C10 -82° | 1.21 |

**OC(O)(Cl)Cc1ccc(F)cc1**

| conformer | shape | relative energy (kcal/mol) |
| --- | --- | --- |
| 1 | H13-O1-C2-O3 49°; O1-C2-O3-H14 -177°; O1-C2-C5-C6 -174°; C2-C5-C6-C7 -94° | 0.00 |
| 2 | H13-O1-C2-O3 -72°; O1-C2-O3-H14 -50°; O1-C2-C5-C6 -56°; C2-C5-C6-C7 98° | 1.40 |
| 3 | H13-O1-C2-O3 68°; O1-C2-O3-H14 -71°; O1-C2-C5-C6 -63°; C2-C5-C6-C7 90° | 2.64 |
| 4 | H13-O1-C2-O3 61°; O1-C2-O3-H14 54°; O1-C2-C5-C6 62°; C2-C5-C6-C7 102° | 3.21 |

**O=C(CNS(=O)(=O)c1n[nH]nc1[N+](=O)[O-])[C@@H]1CNCS1**

| conformer | shape | relative energy (kcal/mol) |
| --- | --- | --- |
| 1 | O1-C2-C3-N4 19°; C2-C3-N4-S5 112°; C3-N4-S5-O6 50°; N4-S5-C8-N9 126°; N11-C12-N13-O14 -19° | 0.00 |
| 2 | O1-C2-C3-N4 -4°; C2-C3-N4-S5 -88°; C3-N4-S5-O6 -174°; N4-S5-C8-N9 91°; N11-C12-N13-O14 -133° | 1.03 |
| 3 | O1-C2-C3-N4 24°; C2-C3-N4-S5 76°; C3-N4-S5-O6 167°; N4-S5-C8-N9 120°; N11-C12-N13-O14 -166°; hydrogen bond N4-H···O14 2.13 Å | 2.61 |
| 4 | O1-C2-C3-N4 -6°; C2-C3-N4-S5 -87°; C3-N4-S5-O6 -40°; N4-S5-C8-N9 91°; N11-C12-N13-O14 -136° | 2.89 |
| 5 | O1-C2-C3-N4 16°; C2-C3-N4-S5 -166°; C3-N4-S5-O6 -46°; N4-S5-C8-N9 85°; N11-C12-N13-O14 -124° | 6.53 |

**CS(=O)(=O)C1(NS(=O)(=O)[C@@H]2CCC[C@H](/C=N\O)C2)CCOCC1**

| conformer | shape | relative energy (kcal/mol) |
| --- | --- | --- |
| 1 | C1-S2-C5-N6 -85°; S2-C5-N6-S7 71°; C5-N6-S7-O8 19°; N6-S7-C10-C11 -58°; C13-C14-C15-N16 -63°; S2 on C5 axial; N6 on C5 equatorial; S7 on C10 equatorial; C15 on C14 equatorial | 0.00 |
| 2 | C1-S2-C5-N6 -39°; S2-C5-N6-S7 -71°; C5-N6-S7-O8 -17°; N6-S7-C10-C11 -174°; C13-C14-C15-N16 84°; S2 on C5 axial; N6 on C5 equatorial; S7 on C10 equatorial; C15 on C14 equatorial | 1.32 |
| 3 | C1-S2-C5-N6 -64°; S2-C5-N6-S7 178°; C5-N6-S7-O8 116°; N6-S7-C10-C11 66°; C13-C14-C15-N16 158° | 2.11 |
| 4 | C1-S2-C5-N6 83°; S2-C5-N6-S7 -65°; C5-N6-S7-O8 -153°; N6-S7-C10-C11 179°; C13-C14-C15-N16 -64° | 2.29 |
| 5 | C1-S2-C5-N6 -159°; S2-C5-N6-S7 176°; C5-N6-S7-O8 11°; N6-S7-C10-C11 -60°; C13-C14-C15-N16 155°; hydrogen bond N6-H···O3 2.10 Å | 2.84 |

**c1ccc(CCc2cncs2)cc1**

| conformer | shape | relative energy (kcal/mol) |
| --- | --- | --- |
| 1 | C3-C4-C5-C6 94°; C4-C5-C6-C7 -61°; C5-C6-C7-C8 103° | 0.00 |
| 2 | C3-C4-C5-C6 66°; C4-C5-C6-C7 62°; C5-C6-C7-C8 101° | 0.26 |
| 3 | C3-C4-C5-C6 74°; C4-C5-C6-C7 59°; C5-C6-C7-C8 89° | 0.27 |
| 4 | C3-C4-C5-C6 -85°; C4-C5-C6-C7 -178°; C5-C6-C7-C8 114° | 0.55 |
| 5 | C3-C4-C5-C6 84°; C4-C5-C6-C7 -179°; C5-C6-C7-C8 109° | 0.58 |